## Calculated acidities (isolated molecules, 298.15 K, from a machine-learned potential, ±0.5 kcal/mol)

### CC(C)(C)N1CCC(C#N)C1

ion formed: atom; deprotonation enthalpy (kcal/mol)
CC(C)(C)N1CC[C-](C#N)C1: C; 374.0

### CC(C)(C)N1CCC(C(=O)O)C1

CC(C)(C)N1CCC(C(=O)[O-])C1: O; 343.1
CC(C)(C)N1CC[C-](C(=O)O)C1: C; 368.4

### CC(C)(C)N1CCC(CN)C1

CC(C)(C)N1CCC(C[NH-])C1: N; 392.2